A distorted molecule, calculated positions (nm) and forces (kJ/mol/nm, ±9). Atoms in the order of the SMILES, hydrogens last

CC(=O)/C=C\C[SiH3]:

Energy above the relaxed shape: 307.3 kJ/mol

Positions:
C1 -0.1909 -0.1280 -0.1786
C2 -0.1000 -0.0416 -0.0838
O3 -0.1582 0.0780 -0.0365
C4 0.0353 -0.0718 -0.0904
C5 0.1333 -0.0007 -0.0178
C6 0.1148 0.1284 0.0468
Si7 0.0749 0.0826 0.2311
H8 -0.1562 -0.1214 -0.2873
H9 -0.2048 -0.2550 -0.1277
H10 -0.2937 -0.0941 -0.1733
H11 0.0642 -0.1699 -0.1380
H12 0.2409 -0.0476 -0.0134
H13 0.0340 0.1829 0.0126
H14 0.2124 0.1821 0.0371
H15 -0.0513 0.0180 0.2435
H16 0.0386 0.2342 0.3016
H17 0.2052 0.0475 0.3033

Forces:
C1 -141 -2472 1769
C2 -5371 5275 -980
O3 3037 -5921 -1627
C4 3516 -581 1906
C5 458 -2133 -1914
C6 2499 -1175 1404
Si7 1030 4247 821
H8 -175 -552 1584
H9 866 3599 -1850
H10 44 281 27
H11 -370 1211 590
H12 -2107 930 -177
H13 -1598 983 -792
H14 -863 -139 511
H15 -410 -1055 71
H16 555 -2067 -914
H17 -971 -430 -429

Bond to hydrogen, length, relaxed length, force on H away from its neighbour:
C1–H8 0.1143 0.1090 -1591
C1–H9 0.1375 0.1092 -4096
C1–H10 0.1084 0.1085 47
C4–H11 0.1128 0.1083 -1397
C5–H12 0.1175 0.1086 -2308
C6–H13 0.1033 0.1088 2031
C6–H14 0.1118 0.1091 -864
Si7–H15 0.1423 0.1472 849
Si7–H16 0.1711 0.1475 -2326
Si7–H17 0.1530 0.1478 -930